**Calculated conformers (gas phase, atoms numbered as in the SMILES, hydrogens last, machine-learned potential, ±0.1 kcal/mol)**

CS(=O)(=O)CCc1cccc(CN)c1

conformer: shape | ΔE (kcal/mol)
1: C1-S2-C5-C6 -83°; S2-C5-C6-C7 67°; C5-C6-C7-C8 69°; C10-C11-C12-N13 92°; C11-C12-N13-H27 60° | 0.00
2: C1-S2-C5-C6 -83°; S2-C5-C6-C7 66°; C5-C6-C7-C8 -108°; C10-C11-C12-N13 -43°; C11-C12-N13-H27 176° | 0.05
3: C1-S2-C5-C6 82°; S2-C5-C6-C7 -66°; C5-C6-C7-C8 108°; C10-C11-C12-N13 -41°; C11-C12-N13-H27 -66° | 0.07
4: C1-S2-C5-C6 82°; S2-C5-C6-C7 -68°; C5-C6-C7-C8 109°; C10-C11-C12-N13 91°; C11-C12-N13-H27 58° | 0.14
5: C1-S2-C5-C6 82°; S2-C5-C6-C7 -67°; C5-C6-C7-C8 110°; C10-C11-C12-N13 -85°; C11-C12-N13-H27 -58° | 0.29

C=CC[C@@H]1CC[C@H](C#N)[C@H](C)C1

1: C1-C2-C3-C4 -119°; C2-C3-C4-C5 -173°; C3 on C4 equatorial; C8 on C7 axial; C11 on C10 equatorial | 0.00
2: C1-C2-C3-C4 119°; C2-C3-C4-C5 -64°; C3 on C4 equatorial; C8 on C7 axial; C11 on C10 equatorial | 0.01
3: C1-C2-C3-C4 111°; C2-C3-C4-C5 -174°; C3 on C4 equatorial; C8 on C7 axial; C11 on C10 equatorial | 0.54
4: C1-C2-C3-C4 120°; C2-C3-C4-C5 -69°; C3 on C4 axial; C8 on C7 equatorial; C11 on C10 axial | 4.95
5: C1-C2-C3-C4 109°; C2-C3-C4-C5 178°; C3 on C4 axial; C8 on C7 equatorial; C11 on C10 axial | 5.65